Computed deprotonation enthalpies (gas phase, 298.15 K, ±0.5 kcal/mol):

NC(=O)C(O)C(O)Cc1ccncc1:

| ion formed | atom | deprotonation enthalpy (kcal/mol) |
| --- | --- | --- |
| NC(=O)C([O-])C(O)Cc1ccncc1 | O | 344.7 |
| [NH-]C(=O)C(O)C(O)Cc1ccncc1 | N | 345.1 |
| NC(=O)[C-](O)C(O)Cc1ccncc1 | C | 362.6 |

CN1CC(C(=O)c2nn[nH]n2)CS1:

| ion formed | atom | deprotonation enthalpy (kcal/mol) |
| --- | --- | --- |
| CN1CC(C(=O)c2nn[n-]n2)CS1 | N | 316.7 |
| CN1C[C-](C(=O)c2nn[nH]n2)CS1 | C | 348.9 |

COC1CC(C2CC2)CCC1O:

| ion formed | atom | deprotonation enthalpy (kcal/mol) |
| --- | --- | --- |
| COC1CC(C2CC2)CCC1[O-] | O | 372.3 |

O=Cc1ccc(O)o1:

| ion formed | atom | deprotonation enthalpy (kcal/mol) |
| --- | --- | --- |
| O=Cc1ccc([O-])o1 | O | 321.2 |

C#CCCC(Br)SC:

| ion formed | atom | deprotonation enthalpy (kcal/mol) |
| --- | --- | --- |
| [C-]#CCCC(Br)SC | C | 371.8 |

Cn1nnnc1N:

| ion formed | atom | deprotonation enthalpy (kcal/mol) |
| --- | --- | --- |
| Cn1nnnc1[NH-] | N | 347.6 |

C[Si](C)(C)CCOO:

| ion formed | atom | deprotonation enthalpy (kcal/mol) |
| --- | --- | --- |
| C[Si](C)(C)CCO[O-] | O | 364.2 |

C=Cc1cc(C(=O)O)[nH]n1:

| ion formed | atom | deprotonation enthalpy (kcal/mol) |
| --- | --- | --- |
| C=Cc1cc(C(=O)[O-])[nH]n1 | O | 330.8 |
| C=Cc1cc(C(=O)O)[n-]n1 | N | 340.2 |